**Calculated conformers (isolated molecules, atoms numbered as in the SMILES, hydrogens last, machine-learned potential, ±0.4 kJ/mol)**

C#C/C=C/OCC(=C)OC:

conformer,shape,energy above the lowest (kJ/mol)
1,C3-C4-O5-C6 -5°; C4-O5-C6-C7 80°; O5-C6-C7-C8 14°; C6-C7-O9-C10 -177°,0.0
2,C3-C4-O5-C6 0°; C4-O5-C6-C7 -178°; O5-C6-C7-C8 -111°; C6-C7-O9-C10 -178°,0.4
3,C3-C4-O5-C6 -175°; C4-O5-C6-C7 79°; O5-C6-C7-C8 4°; C6-C7-O9-C10 -179°,1.8
4,C3-C4-O5-C6 176°; C4-O5-C6-C7 -68°; O5-C6-C7-C8 117°; C6-C7-O9-C10 177°,4.1

C#C/C=C/OCC(=C)OC(C)=O:

conformer,shape,energy above the lowest (kJ/mol)
1,C3-C4-O5-C6 -6°; C4-O5-C6-C7 82°; O5-C6-C7-C8 4°; C6-C7-O9-C10 77°; C7-O9-C10-C11 180°,0.0
2,C3-C4-O5-C6 1°; C4-O5-C6-C7 179°; O5-C6-C7-C8 128°; C6-C7-O9-C10 -58°; C7-O9-C10-C11 173°,3.1
3,C3-C4-O5-C6 -1°; C4-O5-C6-C7 73°; O5-C6-C7-C8 -144°; C6-C7-O9-C10 56°; C7-O9-C10-C11 -171°,3.2
4,C3-C4-O5-C6 0°; C4-O5-C6-C7 179°; O5-C6-C7-C8 123°; C6-C7-O9-C10 -63°; C7-O9-C10-C11 173°,3.2
5,C3-C4-O5-C6 0°; C4-O5-C6-C7 -180°; O5-C6-C7-C8 4°; C6-C7-O9-C10 -74°; C7-O9-C10-C11 -179°,3.7

C#C/C=C\OCC(=C)OC(C)=O:

conformer,shape,energy above the lowest (kJ/mol)
1,C3-C4-O5-C6 160°; C4-O5-C6-C7 -68°; O5-C6-C7-C8 140°; C6-C7-O9-C10 -51°; C7-O9-C10-C11 165°,0.0
2,C3-C4-O5-C6 -172°; C4-O5-C6-C7 75°; O5-C6-C7-C8 13°; C6-C7-O9-C10 76°; C7-O9-C10-C11 -179°,0.5
3,C3-C4-O5-C6 161°; C4-O5-C6-C7 -103°; O5-C6-C7-C8 -131°; C6-C7-O9-C10 59°; C7-O9-C10-C11 -172°,2.9
4,C3-C4-O5-C6 -166°; C4-O5-C6-C7 124°; O5-C6-C7-C8 138°; C6-C7-O9-C10 -49°; C7-O9-C10-C11 165°,3.2

C#C/C=C\OCC(=C)S(C)(=O)=O:

conformer,shape,energy above the lowest (kJ/mol)
1,C3-C4-O5-C6 162°; C4-O5-C6-C7 -72°; O5-C6-C7-C8 116°; C6-C7-S9-C10 74°,0.0
2,C3-C4-O5-C6 -178°; C4-O5-C6-C7 157°; O5-C6-C7-C8 121°; C6-C7-S9-C10 80°,1.7
3,C3-C4-O5-C6 172°; C4-O5-C6-C7 -170°; O5-C6-C7-C8 -120°; C6-C7-S9-C10 -79°,1.8
4,C3-C4-O5-C6 4°; C4-O5-C6-C7 177°; O5-C6-C7-C8 118°; C6-C7-S9-C10 79°,6.4
5,C3-C4-O5-C6 1°; C4-O5-C6-C7 179°; O5-C6-C7-C8 117°; C6-C7-S9-C10 79°,6.5

C#C/C=C/OCC(=C)SC:

conformer,shape,energy above the lowest (kJ/mol)
1,C3-C4-O5-C6 -1°; C4-O5-C6-C7 -179°; O5-C6-C7-C8 -10°; C6-C7-S9-C10 -69°,0.0
2,C3-C4-O5-C6 0°; C4-O5-C6-C7 -178°; O5-C6-C7-C8 -104°; C6-C7-S9-C10 -39°,0.2
3,C3-C4-O5-C6 -5°; C4-O5-C6-C7 80°; O5-C6-C7-C8 12°; C6-C7-S9-C10 71°,0.3
4,C3-C4-O5-C6 6°; C4-O5-C6-C7 -81°; O5-C6-C7-C8 -7°; C6-C7-S9-C10 48°,0.6

C#C/C=C\OCC(=C)SC:

conformer,shape,energy above the lowest (kJ/mol)
1,C3-C4-O5-C6 164°; C4-O5-C6-C7 -67°; O5-C6-C7-C8 115°; C6-C7-S9-C10 44°,0.0
2,C3-C4-O5-C6 167°; C4-O5-C6-C7 -170°; O5-C6-C7-C8 -108°; C6-C7-S9-C10 -41°,4.9
3,C3-C4-O5-C6 -164°; C4-O5-C6-C7 179°; O5-C6-C7-C8 108°; C6-C7-S9-C10 40°,4.9